Deprotonation enthalpies (calculated, gas phase, 298.15 K, ±2 kJ/mol)

**N#Cc1cccnc1N**

{"ion_formed": "N#Cc1cccnc1[NH-]", "atom": "N", "deprotonation_enthalpy_kj_per_mol": 1462}

**N#Cc1cccnc1S**

{"ion_formed": "N#Cc1cccnc1[S-]", "atom": "S", "deprotonation_enthalpy_kj_per_mol": 1374}

**N#Cc1ncccc1O**

{"ion_formed": "N#Cc1ncccc1[O-]", "atom": "O", "deprotonation_enthalpy_kj_per_mol": 1381}

**N#Cc1ncccc1S**

{"ion_formed": "N#Cc1ncccc1[S-]", "atom": "S", "deprotonation_enthalpy_kj_per_mol": 1359}

**NCc1cccnc1F**

{"ion_formed": "[NH-]Cc1cccnc1F", "atom": "N", "deprotonation_enthalpy_kj_per_mol": 1601}

**NCc1cccnc1O**

{"ion_formed": "NCc1cccnc1[O-]", "atom": "O", "deprotonation_enthalpy_kj_per_mol": 1433}

**NCc1cccnc1S**

{"ion_formed": "NCc1cccnc1[S-]", "atom": "S", "deprotonation_enthalpy_kj_per_mol": 1400}

**NCc1ncccc1F**

{"ion_formed": "[NH-]Cc1ncccc1F", "atom": "N", "deprotonation_enthalpy_kj_per_mol": 1632}

**Nc1cccnc1Br**

{"ion_formed": "[NH-]c1cccnc1Br", "atom": "N", "deprotonation_enthalpy_kj_per_mol": 1492}

**Nc1cccnc1N**

{"ion_formed": "[NH-]c1ncccc1N", "atom": "N", "deprotonation_enthalpy_kj_per_mol": 1506}
{"ion_formed": "[NH-]c1cccnc1N", "atom": "N", "deprotonation_enthalpy_kj_per_mol": 1508}

**Nc1ncccc1CO**

{"ion_formed": "[NH-]c1ncccc1CO", "atom": "N", "deprotonation_enthalpy_kj_per_mol": 1469}
{"ion_formed": "Nc1ncccc1C[O-]", "atom": "O", "deprotonation_enthalpy_kj_per_mol": 1498}